Enthalpies of isomers (calculated, gas phase, 298.15 K, ±0.8 kJ/mol)

C9H11BO3

isomer	relative enthalpy (kJ/mol)
OB(O)CO/C=C/c1ccccc1	0.0
OB(O)CO/C=C\c1ccccc1	6.9

C4H6O2S

isomer	relative enthalpy (kJ/mol)
O=C/C=C/[C@H](O)S	0.0
O=C/C=C\[C@H](O)S	10.4